Computed acidities (isolated molecules, 298.15 K, ±0.02 eV):

CN(C)N1CCCCC1=O:

| ion formed | atom | deprotonation enthalpy (eV) |
| --- | --- | --- |
| CN(C)N1CCC[CH-]C1=O | C | 16.208 |

CC(C)C(C)(C)CC=O:

| ion formed | atom | deprotonation enthalpy (eV) |
| --- | --- | --- |
| CC(C)C(C)(C)[CH-]C=O | C | 15.613 |

O=C1CCCCC1Cl:

| ion formed | atom | deprotonation enthalpy (eV) |
| --- | --- | --- |
| O=C1CCCC[C-]1Cl | C | 15.552 |
| O=C1[CH-]CCCC1Cl | C | 15.636 |

OCC1COC(Cl)CC1(CO)OC(F)(F)F:

| ion formed | atom | deprotonation enthalpy (eV) |
| --- | --- | --- |
| [O-]CC1COC(Cl)CC1(CO)OC(F)(F)F | O | 14.879 |
| [O-]CC1(OC(F)(F)F)CC(Cl)OCC1CO | O | 14.893 |